Electron affinities of radicals, calculated (isolated molecules, 298.15 K, from a machine-learned potential, ±0.4 kcal/mol)

{"radical": "COC=CC=C[NH]", "anion": "COC=CC=C[NH-]", "electron_affinity_kcal_per_mol": 25.9}